Geometry and vibrations of C=C(C)C(=C=O)Cc1ccc(OC)cc1, C13H14O2, calculated (gas phase, Å, at the energy minimum)

29
C13H14O2
C 1.611 2.508 -0.612
O -0.753 -0.083 2.459
C -0.237 -1.381 -0.733
H -2.837 -2.522 2.451
C -0.281 1.110 -1.111
C 0.300 2.377 -1.058
H 3.348 1.497 0.111
C -2.071 -3.263 2.216
C 1.736 0.126 -0.289
C 1.568 4.856 -0.885
H 2.300 -0.746 0.014
H 1.265 4.819 -1.933
C -0.848 -1.740 0.605
C -1.502 -3.027 0.846
H -1.020 -1.416 -1.495
C -1.589 -3.954 -0.120
H 0.496 -2.149 -0.993
H -1.295 -3.183 2.979
C 0.418 -0.027 -0.732
H -2.075 -4.899 0.076
H -1.188 -3.795 -1.110
C 2.329 1.374 -0.229
H -2.517 -4.251 2.282
H -1.304 1.015 -1.455
H 0.687 4.997 -0.257
H 2.255 5.682 -0.736
C -0.794 -0.851 1.588
O 2.277 3.689 -0.516
H -0.276 3.237 -1.363

Frequencies (harmonic, cm-1): 24, 33, 43, 79, 91, 139, 164, 180, 202, 216, 246, 263, 342, 351, 412, 424, 430, 467, 495, 528, 532, 559, 646, 648, 713, 717, 749, 777, 826, 842, 859, 867, 940, 950, 957, 976, 1020, 1032, 1068, 1083, 1121, 1125, 1183, 1192, 1196, 1214, 1233, 1289, 1312, 1336, 1349, 1354, 1386, 1420, 1450, 1454, 1480, 1492, 1499, 1506, 1507, 1518, 1556, 1630, 1666, 1671, 2162, 3022, 3024, 3032, 3064, 3090, 3092, 3136, 3158, 3159, 3173, 3174, 3207, 3221, 3247
Zero-point energy: 148.7 kcal/mol
Entropy at 298.15 K (vibrations below 60 cm^-1 counted as 60): 511.4 J/(mol K)
Rotational constants (GHz): 1.631, 0.272, 0.258